## Conformers of C=CO[C@H](/C=C\N)c1ccco1 (calculated, isolated molecules, atoms numbered as in the SMILES, hydrogens last, from a machine-learned potential, ±0.004 eV)

conformer: shape | relative energy (eV)
1: C1-C2-O3-C4 2°; C2-O3-C4-C5 -74°; O3-C4-C5-C6 -36°; C5-C6-N7-H19 -154°; O3-C4-C8-C9 113° | 0.000
2: C1-C2-O3-C4 0°; C2-O3-C4-C5 -72°; O3-C4-C5-C6 -35°; C5-C6-N7-H19 -154°; O3-C4-C8-C9 -114° | 0.029
3: C1-C2-O3-C4 -3°; C2-O3-C4-C5 -162°; O3-C4-C5-C6 157°; C5-C6-N7-H19 35°; O3-C4-C8-C9 26° | 0.035
4: C1-C2-O3-C4 4°; C2-O3-C4-C5 -74°; O3-C4-C5-C6 -34°; C5-C6-N7-H19 16°; O3-C4-C8-C9 -112° | 0.039
5: C1-C2-O3-C4 2°; C2-O3-C4-C5 -162°; O3-C4-C5-C6 64°; C5-C6-N7-H19 -163°; O3-C4-C8-C9 -121° | 0.041